Computed enthalpies of isomers of C15H16N4O3S (isolated molecules, 298.15 K, ±0.014 eV):

| isomer | enthalpy above the lowest of these (eV) |
| --- | --- |
| C#CNc1ccc2nc(S(=O)(=O)[C@H]3CCCO[C@@H]3C)ncc2n1 | 0.000 |
| C#CNc1ccc2nc(S(=O)(=O)[C@H]3CCCO[C@H]3C)ncc2n1 | 0.128 |